Vibrations (calculated, isolated molecules, harmonic)

**Oc1cc(O[C@@H]2C[C@@H](N(O)C(F)F)[C@H]3C[C@H]32)cc(Cl)n1, C12H13ClF2N2O3**

Harmonic vibrations (cm^-1): 30, 33, 38, 66, 83, 114, 143, 176, 185, 206, 237, 241, 265, 279, 295, 300, 320, 348, 384, 393, 435, 477, 506, 529, 561, 586, 617, 621, 634, 668, 674, 742, 755, 778, 806, 828, 843, 856, 862, 888, 899, 932, 956, 994, 1001, 1005, 1022, 1040, 1059, 1067, 1074, 1114, 1125, 1135, 1152, 1162, 1164, 1184, 1189, 1206, 1229, 1285, 1300, 1313, 1324, 1337, 1355, 1374, 1378, 1385, 1391, 1409, 1420, 1438, 1472, 1486, 1510, 1515, 1616, 1665, 3054, 3060, 3101, 3123, 3153, 3156, 3196, 3204, 3235, 3245, 3252, 3793, 3829
Zero-point energy: 657.3 kJ/mol
Entropy at 298.15 K (vibrations below 60 cm^-1 counted as 60): 566.8 J/(mol K)
Rotational constants (GHz): 0.708, 0.122, 0.110

**Oc1cc(O[C@@H]2C[C@H](N(O)C(F)F)[C@@H]3C[C@@H]32)cc(Cl)n1, C12H13ClF2N2O3**

Harmonic vibrations (cm^-1): 22, 33, 39, 59, 90, 115, 128, 154, 183, 192, 218, 242, 260, 266, 283, 310, 318, 348, 394, 425, 440, 490, 505, 558, 561, 571, 597, 618, 629, 653, 661, 672, 742, 786, 802, 824, 845, 858, 863, 892, 922, 959, 969, 999, 1008, 1011, 1026, 1052, 1064, 1073, 1077, 1110, 1116, 1126, 1151, 1161, 1183, 1185, 1208, 1222, 1226, 1285, 1288, 1311, 1347, 1358, 1361, 1374, 1379, 1386, 1394, 1407, 1417, 1437, 1472, 1496, 1514, 1516, 1617, 1666, 3032, 3049, 3083, 3139, 3148, 3154, 3187, 3202, 3236, 3245, 3255, 3794, 3824
Zero-point energy: 657.1 kJ/mol
Entropy at 298.15 K (vibrations below 60 cm^-1 counted as 60): 570.4 J/(mol K)
Rotational constants (GHz): 0.784, 0.112, 0.104

**CNc1ccc(OCF)c(CN(C)C(=O)N(C=O)C2CCC2)c1O, C16H22FN3O4**

Harmonic vibrations (cm^-1): 14, 30, 34, 52, 64, 74, 84, 89, 101, 122, 132, 145, 164, 172, 193, 211, 222, 232, 253, 265, 273, 280, 328, 330, 337, 357, 405, 413, 425, 456, 474, 489, 517, 534, 560, 578, 602, 633, 662, 676, 688, 713, 732, 743, 755, 778, 796, 800, 808, 866, 890, 915, 926, 932, 964, 972, 982, 1024, 1037, 1043, 1047, 1080, 1107, 1119, 1147, 1157, 1158, 1170, 1181, 1190, 1204, 1211, 1220, 1228, 1259, 1263, 1265, 1266, 1286, 1290, 1299, 1302, 1308, 1323, 1350, 1383, 1387, 1417, 1420, 1439, 1447, 1454, 1468, 1473, 1483, 1486, 1492, 1498, 1503, 1509, 1520, 1522, 1531, 1533, 1543, 1557, 1652, 1672, 1696, 1765, 2991, 3022, 3050, 3061, 3074, 3076, 3078, 3080, 3089, 3111, 3114, 3134, 3137, 3138, 3144, 3145, 3161, 3169, 3204, 3224, 3506, 3614
Zero-point energy: 998.6 kJ/mol
Entropy at 298.15 K (vibrations below 60 cm^-1 counted as 60): 678.7 J/(mol K)
Rotational constants (GHz): 0.312, 0.157, 0.120

**COC(=O)[C@@H]1CC[C@H]1c1ccc(C)cc1, C13H16O2**

Harmonic vibrations (cm^-1): 8, 21, 30, 44, 90, 126, 149, 156, 183, 236, 252, 304, 335, 355, 377, 410, 415, 516, 534, 592, 650, 703, 727, 740, 787, 816, 830, 846, 851, 913, 940, 954, 963, 983, 997, 1006, 1010, 1040, 1063, 1065, 1100, 1116, 1137, 1185, 1200, 1203, 1220, 1229, 1235, 1243, 1251, 1260, 1268, 1282, 1316, 1337, 1381, 1414, 1418, 1448, 1479, 1490, 1496, 1497, 1502, 1508, 1510, 1557, 1622, 1666, 1786, 3038, 3065, 3066, 3071, 3077, 3104, 3109, 3126, 3127, 3144, 3148, 3162, 3165, 3180, 3180, 3182
Zero-point energy: 689.8 kJ/mol
Entropy at 298.15 K (vibrations below 60 cm^-1 counted as 60): 511.9 J/(mol K)
Rotational constants (GHz): 0.993, 0.333, 0.286

**CN[C@@H]1OC[C@](C)(C(=O)O)[C@@H]2CCCS[C@@]12C#Cc1ccccc1, C19H23NO3S**

Harmonic vibrations (cm^-1): 22, 26, 40, 67, 75, 105, 112, 117, 126, 136, 157, 173, 191, 207, 225, 242, 271, 297, 303, 317, 319, 332, 347, 372, 383, 396, 407, 426, 449, 465, 472, 492, 532, 541, 561, 585, 630, 649, 675, 693, 700, 703, 737, 752, 769, 779, 796, 831, 850, 863, 872, 890, 906, 942, 947, 958, 991, 994, 1000, 1010, 1015, 1022, 1031, 1050, 1063, 1080, 1088, 1100, 1116, 1129, 1142, 1162, 1168, 1174, 1190, 1196, 1202, 1220, 1248, 1254, 1275, 1281, 1306, 1309, 1313, 1327, 1342, 1352, 1359, 1373, 1382, 1389, 1400, 1404, 1409, 1422, 1463, 1467, 1477, 1483, 1490, 1495, 1499, 1504, 1516, 1516, 1531, 1539, 1620, 1648, 1809, 2286, 2998, 3004, 3008, 3023, 3028, 3038, 3042, 3057, 3077, 3091, 3100, 3105, 3108, 3110, 3132, 3160, 3182, 3189, 3196, 3203, 3210, 3537, 3587
Zero-point energy: 1029.1 kJ/mol
Entropy at 298.15 K (vibrations below 60 cm^-1 counted as 60): 646.8 J/(mol K)
Rotational constants (GHz): 0.295, 0.175, 0.163